## Bonds broken and formed (calculated, gas phase, 298.15 K, bond dissociation enthalpies in kJ/mol, from a machine-learned potential, ±2 kJ/mol)

CCCC=NCC=O + BrBr -> Br + O=CCN=CCCCBr
Broken: H-C in CCCC=NCC=O 424.3, Br-Br in BrBr 192.5
Formed: H-Br in Br 364.7, C-Br in O=CCN=CCCCBr 299.0
ΔH = 616.8 - 663.7 = -46.9 kJ/mol

CCCC=NCCC + BrBr -> CCCN=CCBr + CCBr
Broken: C-C in CCCC=NCCC 324.3, Br-Br in BrBr 192.5
Formed: C-Br in CCCN=CCBr 245.5, C-Br in CCBr 296.5
ΔH = 516.8 - 542.0 = -25.2 kJ/mol

CCCC=NCOC(C)=O + [H][H] -> CCCC=NC + CC(=O)O
Broken: C-O in CCCC=NCOC(C)=O 331.7, H-H in [H][H] 435.4
Formed: C-H in CCCC=NC 372.7, O-H in CC(=O)O 457.3
ΔH = 767.1 - 830.0 = -62.9 kJ/mol

CCCC=NC[N+](=O)[O-] + Br -> O=[N+]([O-])CBr + CCCC=N
Broken: C-N in CCCC=NC[N+](=O)[O-] 309.8, Br-H in Br 364.7
Formed: C-Br in O=[N+]([O-])CBr 265.3, N-H in CCCC=N 375.3
ΔH = 674.5 - 640.6 = 33.9 kJ/mol